# Bond lengths and angles, computed (gas phase, atoms numbered as in the SMILES, hydrogens last)

## NC(=O)CNCC(F)(F)F

| bond | length (Å) |
| --- | --- |
| N1-C2 | 1.351 |
| C2=O3 | 1.216 |
| C2-C4 | 1.523 |
| C4-N5 | 1.455 |
| N5-C6 | 1.448 |
| C6-C7 | 1.507 |
| C7-F8 | 1.341 |
| C7-F9 | 1.335 |
| C7-F10 | 1.336 |
| N1-H11 | 1.004 |
| N1-H12 | 1.003 |
| C4-H13 | 1.094 |
| C4-H14 | 1.090 |
| N5-H15 | 1.010 |
| C6-H16 | 1.089 |
| C6-H17 | 1.095 |

| angle | value (degrees) |
| --- | --- |
| N1-C2-O3 | 124.3 |
| N1-C2-C4 | 114.7 |
| O3-C2-C4 | 121.0 |
| C2-C4-N5 | 112.8 |
| C4-N5-C6 | 112.6 |
| N5-C6-C7 | 110.0 |
| C6-C7-F8 | 111.2 |
| C6-C7-F9 | 112.2 |
| C6-C7-F10 | 110.8 |
| F8-C7-F9 | 107.3 |
| F8-C7-F10 | 107.5 |
| F9-C7-F10 | 107.6 |

## O=C(/C=C(/O)c1ccccc1)Cc1ccco1

| bond | length (Å) |
| --- | --- |
| O1=C2 | 1.219 |
| C2-C3 | 1.470 |
| C3=C4 | 1.349 |
| C4-O5 | 1.358 |
| C4-C6 | 1.472 |
| C6:C7 | 1.397 |
| C7:C8 | 1.388 |
| C8:C9 | 1.393 |
| C9:C10 | 1.389 |
| C10:C11 | 1.390 |
| C2-C12 | 1.522 |
| C12-C13 | 1.489 |
| C13:C14 | 1.357 |
| C14:C15 | 1.434 |
| C15:C16 | 1.354 |
| C16:O17 | 1.361 |
| C11:C6 | 1.395 |
| O17:C13 | 1.363 |
| C3-H18 | 1.085 |
| O5-H19 | 0.962 |
| C7-H20 | 1.081 |
| C8-H21 | 1.081 |
| C9-H22 | 1.081 |
| C10-H23 | 1.081 |
| C11-H24 | 1.081 |
| C12-H25 | 1.087 |
| C12-H26 | 1.093 |
| C14-H27 | 1.075 |
| C15-H28 | 1.075 |
| C16-H29 | 1.074 |

| angle | value (degrees) |
| --- | --- |
| O1-C2-C3 | 119.5 |
| O1-C2-C12 | 119.2 |
| C3-C2-C12 | 121.0 |
| C2-C3-C4 | 128.3 |
| C3-C4-O5 | 121.7 |
| C3-C4-C6 | 126.7 |
| O5-C4-C6 | 111.5 |
| C4-C6-C7 | 120.2 |
| C4-C6-C11 | 120.1 |
| C7-C6-C11 | 119.7 |
| C6-C7-C8 | 119.9 |
| C7-C8-C9 | 120.1 |
| C8-C9-C10 | 120.1 |
| C9-C10-C11 | 119.9 |

## O=C(/C=C(\O)c1ccccc1)Cc1ccco1

| bond | length (Å) |
| --- | --- |
| O1=C2 | 1.240 |
| C2-C3 | 1.436 |
| C3=C4 | 1.368 |
| C4-O5 | 1.324 |
| C4-C6 | 1.473 |
| C6:C7 | 1.396 |
| C7:C8 | 1.389 |
| C8:C9 | 1.390 |
| C9:C10 | 1.392 |
| C10:C11 | 1.387 |
| C2-C12 | 1.522 |
| C12-C13 | 1.481 |
| C13:C14 | 1.357 |
| C14:C15 | 1.433 |
| C15:C16 | 1.354 |
| C16:O17 | 1.360 |
| C11:C6 | 1.397 |
| O17:C13 | 1.363 |
| C3-H18 | 1.076 |
| O5-H19 | 0.997 |
| C7-H20 | 1.079 |
| C8-H21 | 1.081 |
| C9-H22 | 1.081 |
| C10-H23 | 1.081 |
| C11-H24 | 1.081 |
| C12-H25 | 1.090 |
| C12-H26 | 1.091 |
| C14-H27 | 1.076 |
| C15-H28 | 1.075 |
| C16-H29 | 1.074 |

| angle | value (degrees) |
| --- | --- |
| O1-C2-C3 | 122.6 |
| O1-C2-C12 | 117.8 |
| C3-C2-C12 | 119.6 |
| C2-C3-C4 | 120.3 |
| C3-C4-O5 | 121.6 |
| C3-C4-C6 | 123.9 |
| O5-C4-C6 | 114.5 |
| C4-C6-C7 | 119.4 |
| C4-C6-C11 | 121.3 |
| C7-C6-C11 | 119.3 |
| C6-C7-C8 | 120.2 |
| C7-C8-C9 | 120.2 |
| C8-C9-C10 | 119.8 |
| C9-C10-C11 | 120.2 |

## O=C(C[N+](=O)[O-])NCCc1ccccc1

| bond | length (Å) |
| --- | --- |
| O1=C2 | 1.217 |
| C2-C3 | 1.531 |
| C3-N4 | 1.491 |
| N4=O5 | 1.217 |
| N4-O6 | 1.226 |
| C2-N7 | 1.344 |
| N7-C8 | 1.452 |
| C8-C9 | 1.533 |
| C9-C10 | 1.503 |
| C10:C11 | 1.395 |
| C11:C12 | 1.390 |
| C12:C13 | 1.391 |
| C13:C14 | 1.390 |
| C14:C15 | 1.391 |
| C15:C10 | 1.395 |
| C3-H16 | 1.086 |
| C3-H17 | 1.082 |
| N7-H18 | 1.007 |
| C8-H19 | 1.089 |
| C8-H20 | 1.088 |
| C9-H21 | 1.090 |
| C9-H22 | 1.091 |
| C11-H23 | 1.083 |
| C12-H24 | 1.081 |
| C13-H25 | 1.081 |
| C14-H26 | 1.081 |
| C15-H27 | 1.083 |

| angle | value (degrees) |
| --- | --- |
| O1-C2-C3 | 119.1 |
| O1-C2-N7 | 124.8 |
| C3-C2-N7 | 116.1 |
| C2-C3-N4 | 112.1 |
| C3-N4-O5 | 117.8 |
| C3-N4-O6 | 117.0 |
| O5-N4-O6 | 125.2 |
| C2-N7-C8 | 120.7 |
| N7-C8-C9 | 112.3 |
| C8-C9-C10 | 111.5 |
| C9-C10-C11 | 120.7 |
| C9-C10-C15 | 120.5 |
| C11-C10-C15 | 118.6 |
| C10-C11-C12 | 120.8 |

## O=S(=O)(C#Cc1nc2nccnc2[nH]1)N[C@H]1N[C@@H]2CCCC[C@H]2S1

| bond | length (Å) |
| --- | --- |
| O1=S2 | 1.419 |
| S2=O3 | 1.418 |
| S2-C4 | 1.724 |
| C4#C5 | 1.209 |
| C5-C6 | 1.418 |
| C6:N7 | 1.316 |
| N7:C8 | 1.376 |
| C8:N9 | 1.329 |
| N9:C10 | 1.334 |
| C10:C11 | 1.404 |
| C11:N12 | 1.336 |
| N12:C13 | 1.320 |
| C13:N14 | 1.368 |
| S2-N15 | 1.612 |
| N15-C16 | 1.464 |
| C16-N17 | 1.438 |
| N17-C18 | 1.455 |
| C18-C19 | 1.514 |
| C19-C20 | 1.530 |
| C20-C21 | 1.530 |
| C21-C22 | 1.533 |
| C22-C23 | 1.518 |
| C23-S24 | 1.816 |
| N14:C6 | 1.374 |
| S24-C16 | 1.854 |
| C13:C8 | 1.410 |
| C23-C18 | 1.527 |
| C10-H25 | 1.081 |
| C11-H26 | 1.081 |
| N14-H27 | 1.005 |
| N15-H28 | 1.010 |
| C16-H29 | 1.085 |
| N17-H30 | 1.013 |
| C18-H31 | 1.097 |
| C19-H32 | 1.089 |
| C19-H33 | 1.095 |
| C20-H34 | 1.090 |
| C20-H35 | 1.093 |
| C21-H36 | 1.090 |
| C21-H37 | 1.094 |
| C22-H38 | 1.093 |
| C22-H39 | 1.090 |
| C23-H40 | 1.094 |

| angle | value (degrees) |
| --- | --- |
| O1-S2-O3 | 122.7 |
| O1-S2-C4 | 105.4 |
| O1-S2-N15 | 107.5 |
| O3-S2-C4 | 107.4 |
| O3-S2-N15 | 108.0 |
| C4-S2-N15 | 104.6 |
| S2-C4-C5 | 175.2 |
| C4-C5-C6 | 178.2 |
| C5-C6-N7 | 124.4 |
| C5-C6-N14 | 121.5 |
| N7-C6-N14 | 114.1 |
| C6-N7-C8 | 103.9 |
| N7-C8-N9 | 127.5 |
| N7-C8-C13 | 110.6 |

## O=S(=O)(C#Cc1nc2nccnc2[nH]1)N[C@H]1N[C@@H]2CCCC[C@@H]2S1

| bond | length (Å) |
| --- | --- |
| O1=S2 | 1.418 |
| S2=O3 | 1.420 |
| S2-C4 | 1.723 |
| C4#C5 | 1.209 |
| C5-C6 | 1.418 |
| C6:N7 | 1.316 |
| N7:C8 | 1.376 |
| C8:N9 | 1.330 |
| N9:C10 | 1.333 |
| C10:C11 | 1.405 |
| C11:N12 | 1.336 |
| N12:C13 | 1.321 |
| C13:N14 | 1.368 |
| S2-N15 | 1.612 |
| N15-C16 | 1.463 |
| C16-N17 | 1.434 |
| N17-C18 | 1.461 |
| C18-C19 | 1.523 |
| C19-C20 | 1.525 |
| C20-C21 | 1.524 |
| C21-C22 | 1.525 |
| C22-C23 | 1.527 |
| C23-S24 | 1.819 |
| N14:C6 | 1.375 |
| S24-C16 | 1.850 |
| C13:C8 | 1.410 |
| C23-C18 | 1.539 |
| C10-H25 | 1.081 |
| C11-H26 | 1.081 |
| N14-H27 | 1.005 |
| N15-H28 | 1.010 |
| C16-H29 | 1.085 |
| N17-H30 | 1.012 |
| C18-H31 | 1.094 |
| C19-H32 | 1.093 |
| C19-H33 | 1.089 |
| C20-H34 | 1.095 |
| C20-H35 | 1.090 |
| C21-H36 | 1.090 |
| C21-H37 | 1.094 |
| C22-H38 | 1.090 |
| C22-H39 | 1.094 |
| C23-H40 | 1.091 |

| angle | value (degrees) |
| --- | --- |
| O1-S2-O3 | 122.7 |
| O1-S2-C4 | 107.0 |
| O1-S2-N15 | 107.7 |
| O3-S2-C4 | 105.4 |
| O3-S2-N15 | 107.5 |
| C4-S2-N15 | 105.3 |
| S2-C4-C5 | 177.5 |
| C4-C5-C6 | 179.3 |
| C5-C6-N7 | 124.7 |
| C5-C6-N14 | 121.3 |
| N7-C6-N14 | 114.0 |
| C6-N7-C8 | 104.0 |
| N7-C8-N9 | 127.5 |
| N7-C8-C13 | 110.6 |